Calculated bonds broken and formed (isolated molecules, 298.15 K, bond dissociation enthalpies in kcal/mol, ±0.5 kcal/mol)

N=CC=Cc1ccc(N)cc1 + Cl → NCl + N=CC=Cc1ccccc1; broken N-C in N=CC=Cc1ccc(N)cc1 105.1, Cl-H in Cl 103.0; formed N-Cl in NCl 61.3, C-H in N=CC=Cc1ccccc1 112.1; ΔH 208.1 - 173.4 = 34.7 kcal/mol